Enthalpies of isomers (calculated, isolated molecules, 298.15 K)

C9H10N2O2 (±0.2 kcal/mol)

| isomer | enthalpy above the lowest of these (kcal/mol) |
| --- | --- |
| C/C=N/Cc1ccc([N+](=O)[O-])cc1 | 0.0 |
| C/C=N\Cc1ccc([N+](=O)[O-])cc1 | 3.1 |

C9H13NO (±0.5 kcal/mol)

| isomer | enthalpy above the lowest of these (kcal/mol) |
| --- | --- |
| CC(C)(C)c1cccnc1O | 0.0 |
| CC(C)[C@H]1CC[C@H](C#N)C1=O | 12.4 |
| Cc1cccc(NCCO)c1 | 13.4 |
| C[C@H](CN)Oc1ccccc1 | 16.6 |
| COCNc1cccc(C)c1 | 20.1 |
| C#CCCNC(=O)CC1CC1 | 58.3 |

C4H8OS (±0.3 kcal/mol)

| isomer | enthalpy above the lowest of these (kcal/mol) |
| --- | --- |
| OCCCC=S | 0.0 |
| COCC(C)=S | 5.8 |

C13H20N6O2 (±0.3 kcal/mol)

| isomer | enthalpy above the lowest of these (kcal/mol) |
| --- | --- |
| O=C[C@]1(CC[C@H]2CNCc3nncnc32)CCN[C@@H](O)N1 | 0.0 |
| O=C[C@]1(CC[C@@H]2CNCc3nncnc32)CCN[C@@H](O)N1 | 0.9 |
| O=C[C@]1(CC[C@H]2CNCc3nncnc32)CCN[C@H](O)N1 | 1.2 |
| O=C[C@]1(CC[C@@H]2CNCc3nncnc32)CCN[C@H](O)N1 | 2.4 |

C8H14O2 (±0.2 kcal/mol)

| isomer | enthalpy above the lowest of these (kcal/mol) |
| --- | --- |
| COC(=O)/C=C/C(C)(C)C | 0.0 |
| COC(=O)/C=C\C(C)(C)C | 5.3 |

C6H13O2PS (±0.2 kcal/mol)

| isomer | enthalpy above the lowest of these (kcal/mol) |
| --- | --- |
| CP(C)/C=C(/O)C[S@](C)=O | 0.0 |
| CP(C)/C=C(\O)C[S@](C)=O | 1.7 |

C7H11NO4 (±0.2 kcal/mol)

| isomer | enthalpy above the lowest of these (kcal/mol) |
| --- | --- |
| COC(=O)CC(=O)/N=C/CCO | 0.0 |
| COC(=O)CC(=O)/N=C\CCO | 1.4 |

C7H11NO3S (±0.5 kcal/mol)

| isomer | enthalpy above the lowest of these (kcal/mol) |
| --- | --- |
| CSC(=O)/C=C\[C@H](O)NC(C)=O | 0.0 |
| C=C(C)CC(=O)/N=C\S(C)(=O)=O | 37.6 |
| CC(=O)N[C@H]1[C@H]2[C@@H]1[C@@H]2S(C)(=O)=O | 52.6 |
| C#CCCC(=N)OCS(C)(=O)=O | 58.5 |